Distorted molecules, calculated positions (Å) and forces (eV/Å, ±0.009). Atoms in the order of the SMILES, hydrogens last

O=C[C@@H](/C=C/Cl)[N+](=O)[O-]

Energy above the relaxed shape: 1.318 eV

13
positions, forces
O 0.189 -1.446 -2.212 -0.089 1.329 1.097
C 0.519 -0.456 -1.566 0.311 -2.209 -1.707
C -0.313 0.124 -0.460 2.554 1.784 0.421
C 0.265 -0.216 0.879 -3.122 -1.922 -0.535
C -0.537 -0.973 1.623 7.985 1.562 3.605
Cl 0.004 -1.561 3.305 -0.406 0.667 -1.985
N -0.122 1.636 -0.590 -7.395 -0.236 -1.524
O -1.168 2.307 -0.810 0.477 -1.407 0.672
O 0.912 2.114 -0.641 6.404 1.621 0.433
H 1.505 -0.027 -1.786 -0.105 0.429 0.356
H -1.330 -0.053 -0.589 -1.587 -0.431 -0.033
H 1.254 -0.067 1.108 2.030 0.621 0.420
H -1.441 -1.221 1.544 -7.057 -1.807 -1.218

CC(=O)O[C@@H](O)[C@H](O)CCCl

Energy above the relaxed shape: 1.668 eV

22
positions, forces
C 3.346 0.139 -0.990 -0.579 4.374 -0.411
C 2.405 -0.578 -0.199 -2.288 -6.886 4.295
O 2.623 -1.781 0.352 -0.760 5.820 -2.657
O 1.169 -0.015 -0.030 2.219 0.977 -1.273
C 0.180 -0.712 0.663 1.341 -2.472 0.964
O 0.510 -0.891 1.995 1.530 -1.111 0.665
C -1.012 0.086 0.708 -4.010 3.798 -1.587
O -2.074 -0.527 1.443 2.110 -0.475 2.624
C -1.630 0.286 -0.769 1.452 1.938 3.359
C -2.908 1.051 -0.755 0.208 1.824 -0.957
Cl -2.588 2.806 -0.248 -0.253 -0.816 -0.257
H 4.286 -0.299 -0.941 1.551 -0.626 0.084
H 3.362 1.285 -0.666 0.139 -2.447 -0.376
H 2.997 0.227 -2.014 -0.056 -0.302 -0.209
H 0.070 -1.711 0.207 -0.228 0.444 -0.156
H 1.220 -1.579 2.002 -0.715 0.822 0.098
H -0.814 1.170 1.137 -0.003 -2.179 -0.735
H -1.659 -0.706 2.377 -1.279 0.389 -2.601
H -0.818 0.741 -1.298 0.031 0.267 -0.891
H -1.868 -0.648 -1.085 -0.374 -2.946 -1.294
H -3.593 0.669 -0.041 -0.518 -0.297 0.573
H -3.396 1.129 -1.752 0.483 -0.096 0.743

CCC[C@@](N)(C#N)c1ccc(C)cc1

Energy above the relaxed shape: 0.466 eV

30
positions, forces
C 1.096 2.275 2.764 -0.603 2.104 -0.831
C 0.156 1.395 1.947 0.562 0.883 -0.864
C 0.564 -0.053 2.076 -0.012 0.183 -0.077
C -0.306 -1.032 1.317 -1.445 0.624 -0.877
N 0.149 -2.354 1.538 0.733 -1.203 -1.045
C -1.709 -0.895 1.878 2.975 0.013 -1.705
N -2.766 -0.846 2.289 -2.558 0.118 1.112
C -0.293 -0.733 -0.233 -0.584 -0.214 2.976
C 0.850 -1.013 -0.921 1.365 -0.621 -0.142
C 0.946 -0.718 -2.269 -0.255 0.469 -0.815
C -0.122 -0.104 -2.951 -1.111 -0.532 1.189
C -0.041 0.204 -4.423 -0.296 0.870 1.527
C -1.317 0.132 -2.199 0.897 0.125 -0.852
C -1.379 -0.154 -0.825 -0.451 0.492 -2.082
H 1.052 2.078 3.809 -0.036 -0.513 0.841
H 0.828 3.384 2.691 0.212 -1.420 -0.143
H 2.118 2.202 2.438 0.454 -0.171 -0.138
H 0.142 1.725 0.865 0.155 -0.411 1.085
H -0.835 1.564 2.319 -0.704 -0.135 0.146
H 0.525 -0.333 3.125 0.171 -0.074 0.241
H 1.578 -0.175 1.716 0.274 -0.112 0.001
H -0.401 -3.060 1.067 -0.054 0.219 -0.217
H 0.175 -2.621 2.486 0.094 -0.015 1.305
H 1.675 -1.507 -0.388 -0.387 0.269 -0.356
H 1.841 -0.953 -2.837 -0.028 -0.016 0.211
H 0.351 1.211 -4.513 0.211 0.166 -0.319
H -1.019 0.204 -4.863 -0.383 -0.191 -0.348
H 0.614 -0.485 -4.878 0.621 -0.666 -0.814
H -2.179 0.552 -2.740 0.388 -0.187 0.462
H -2.302 0.070 -0.333 -0.204 -0.057 0.530

CC(=O)[C@@H](F)COc1ccccc1

Energy above the relaxed shape: 4.299 eV

24
positions, forces
C 0.151 -1.670 -3.232 -4.128 3.822 0.351
C -0.723 -2.092 -2.050 -5.803 2.405 -0.959
O -2.046 -1.928 -2.053 6.436 -1.186 0.389
C 0.006 -2.515 -0.791 -2.747 -2.854 1.227
F 1.312 -2.818 -1.059 0.141 0.400 0.233
C -0.199 -1.564 0.387 1.061 2.246 -2.673
O 0.331 -0.291 -0.169 -0.481 0.550 2.075
C 0.282 0.918 0.686 -2.796 -8.220 1.724
C -0.363 0.848 1.993 1.083 -1.442 -2.963
C -0.406 2.008 2.668 -4.069 -9.050 6.676
C 0.022 3.091 2.248 4.033 11.276 -2.589
C 0.612 3.232 1.016 3.083 -1.657 -3.571
C 0.945 1.884 0.191 -1.442 8.743 4.663
H 0.678 -2.495 -3.428 2.568 -2.799 -1.404
H -0.494 -1.242 -4.151 1.464 -1.271 2.298
H 0.758 -0.854 -2.797 0.078 -0.476 -0.484
H -0.529 -3.524 -0.456 1.087 1.783 -0.683
H 0.355 -1.891 1.220 0.808 -0.324 1.037
H -1.226 -1.390 0.640 -0.683 -0.434 -0.102
H -0.709 -0.095 2.423 0.121 0.492 -0.355
H -0.752 1.819 3.733 0.199 0.968 -1.267
H 0.055 4.007 2.907 -0.407 -1.026 -0.818
H 1.091 4.208 0.543 -1.319 -2.090 1.444
H 1.170 2.040 -0.753 1.713 0.144 -4.249

COc1ccc(/C(C)=C/Oc2ccccc2)cc1

Energy above the relaxed shape: 1.095 eV

34
positions, forces
C 2.893 5.221 0.443 -0.019 -0.038 0.010
O 2.253 4.582 1.531 0.003 -0.012 0.048
C 1.443 3.531 1.235 0.140 0.100 -1.132
C 1.164 3.087 -0.054 0.830 1.101 0.373
C 0.312 1.999 -0.237 3.526 4.170 -7.617
C -0.193 1.406 0.710 -6.189 -7.000 11.152
C -1.132 0.147 0.644 1.193 1.189 -1.146
C -2.295 -0.059 1.569 0.208 0.362 0.103
C -0.866 -0.704 -0.353 -0.123 0.023 0.160
O -1.717 -1.734 -0.664 0.038 -0.162 -0.015
C -1.151 -2.893 -1.128 -0.024 0.009 0.015
C 0.155 -3.268 -0.834 -0.005 0.012 -0.008
C 0.641 -4.476 -1.329 0.009 -0.030 -0.006
C -0.167 -5.305 -2.097 0.019 0.008 0.005
C -1.477 -4.920 -2.372 -0.021 -0.005 -0.012
C -1.972 -3.716 -1.893 0.019 -0.002 0.001
C 0.020 1.805 2.126 0.959 0.980 -2.080
C 0.859 2.886 2.325 -0.581 -0.687 0.649
H 3.515 5.997 0.876 0.001 0.010 0.007
H 3.518 4.519 -0.112 -0.017 0.007 0.009
H 2.166 5.672 -0.235 -0.005 -0.011 0.011
H 1.580 3.583 -0.918 0.022 0.013 0.046
H 0.073 1.691 -1.245 0.112 0.078 -0.156
H -2.873 -0.930 1.275 0.048 0.003 -0.056
H -1.955 -0.208 2.596 -0.029 -0.001 -0.009
H -2.946 0.816 1.567 -0.012 -0.017 0.019
H -0.005 -0.605 -1.000 -0.013 0.025 -0.056
H 0.778 -2.639 -0.214 -0.002 0.001 0.004
H 1.656 -4.770 -1.102 -0.003 0.005 0.003
H 0.217 -6.241 -2.474 0.000 0.001 -0.001
H -2.115 -5.556 -2.968 0.003 -0.004 0.003
H -2.983 -3.397 -2.101 -0.009 0.002 0.001
H -0.413 1.316 2.988 -0.111 -0.171 -0.353
H 1.080 3.247 3.319 0.033 0.043 0.025

CO/C(CC(C)=O)=N\CP(C)C

Energy above the relaxed shape: 2.165 eV

28
positions, forces
C -1.685 -0.912 -2.119 5.875 1.572 -5.830
O -0.560 -0.220 -1.450 -2.719 -0.075 -1.877
C -0.107 -0.845 -0.407 3.597 2.790 4.085
C 0.000 -2.286 -0.343 -0.082 -2.079 1.195
C 0.930 -2.887 -1.372 1.531 3.923 1.769
C 2.309 -2.311 -1.431 0.151 1.617 1.710
O 0.552 -3.641 -2.168 -1.645 -3.506 -2.989
N 0.540 -0.133 0.529 -2.071 -1.359 -1.860
C 0.410 1.311 0.380 2.134 -0.448 6.328
P -1.107 2.038 1.224 -0.238 -5.254 1.413
C -0.629 1.523 3.043 2.235 1.544 -1.995
C -0.681 3.660 1.218 0.029 4.353 0.489
H -2.419 -1.178 -1.546 -4.167 -0.929 3.669
H -1.227 -1.852 -2.574 -0.849 1.203 0.283
H -1.967 -0.184 -2.964 0.181 -1.321 1.484
H -0.944 -2.769 -0.527 -0.484 -0.237 0.139
H 0.365 -2.595 0.668 -0.349 0.502 -0.746
H 2.727 -2.328 -0.402 -0.041 0.130 -0.614
H 2.333 -1.228 -1.755 -0.328 -1.170 0.354
H 2.903 -2.882 -2.074 0.865 -0.802 -0.952
H 0.395 1.666 -0.538 0.220 1.504 -4.551
H 1.353 1.770 0.997 -2.063 -0.848 -1.565
H -0.533 0.463 3.105 -0.144 -0.766 -0.053
H 0.437 1.962 3.289 -2.168 -0.560 -0.290
H -1.412 1.882 3.659 -0.468 0.402 0.928
H -1.427 4.224 1.849 0.776 -0.395 -0.635
H 0.316 3.901 1.566 0.296 0.016 0.214
H -0.772 4.044 0.205 -0.075 0.191 -0.101

CC(=O)NCOC(=O)OCc1ccc(N)cc1

Energy above the relaxed shape: 3.139 eV

31
positions, forces
C -0.686 -1.305 -2.505 -2.815 2.608 -1.200
C 0.368 -1.771 -1.621 -5.256 -1.748 1.895
O 1.468 -1.487 -1.801 6.332 1.306 -0.595
N -0.089 -2.563 -0.583 -0.841 0.043 0.213
C 0.790 -2.866 0.547 1.199 -3.490 -7.895
O 0.892 -1.964 1.391 -0.571 7.995 8.008
C -0.287 -1.726 2.213 2.945 0.074 -2.357
O -1.204 -2.431 2.107 -2.327 -2.085 -0.037
O -0.266 -0.697 2.983 -0.845 1.037 1.667
C 0.585 0.420 2.822 4.903 -2.817 -3.354
C 0.350 1.081 1.446 -1.052 0.274 4.688
C -0.735 1.932 1.426 -2.565 1.301 -0.994
C -1.174 2.562 0.279 2.864 -0.701 -2.996
C -0.396 2.431 -0.958 1.825 -2.524 3.449
N -0.746 2.949 -2.148 -3.649 2.611 0.549
C 0.765 1.629 -0.877 -0.235 0.003 2.107
C 1.137 0.991 0.397 1.751 -0.260 -5.606
H -1.642 -1.909 -2.481 1.161 0.672 -0.207
H -0.257 -1.197 -3.506 -0.353 -0.428 0.063
H -0.977 -0.172 -2.266 0.589 -2.376 -0.056
H -1.114 -2.584 -0.430 1.343 -0.046 -0.072
H 0.497 -3.749 0.924 -1.185 -3.340 1.317
H 1.809 -2.997 0.088 -0.896 -0.037 0.281
H 0.615 1.048 3.663 -0.915 0.656 1.004
H 1.675 -0.113 2.814 -2.072 1.675 -0.123
H -1.425 2.092 2.241 0.399 -0.328 0.639
H -1.963 3.213 0.073 -1.673 0.827 0.985
H 0.008 3.123 -2.734 1.358 0.425 -1.244
H -1.329 3.823 -1.975 1.062 -1.560 -0.914
H 1.410 1.522 -1.742 -0.047 -0.174 0.145
H 2.002 0.320 0.280 -0.435 0.404 0.640